Bonds broken and formed, computed (isolated molecules, 298.15 K, bond dissociation enthalpies in kJ/mol, ±2 kJ/mol):

Cc1ccnc(C#N)c1 + F (hydrogen fluoride) → Cc1ccnc(F)c1 + C#N (hydrogen cyanide)
Broken: C-C in Cc1ccnc(C#N)c1 528.9, F-H in F (hydrogen fluoride) 570.3
Formed: C-F in Cc1ccnc(F)c1 529.4, C-H in C#N (hydrogen cyanide) 528.3
ΔH = 1099.2 - 1057.7 = 41.5 kJ/mol